Calculated electron affinities of radicals (isolated molecules, 298.15 K, machine-learned potential, ±0.5 kcal/mol)

radical: anion | electron affinity (kcal/mol)
[NH]CCNC(=O)CF: [NH-]CCNC(=O)CF | 33.4
NCCNC(=O)[CH]F: NCCNC(=O)[CH-]F | 35.6
NCC[N]C(=O)CF: NCC[N-]C(=O)CF | 70.3